Computed electron affinities of radicals (isolated molecules, 298.15 K, ±3 kJ/mol)

radical                         anion                            electron affinity (kJ/mol)
CSc1cccc(C(=O)[CH]Cc2ccccc2)c1  CSc1cccc(C(=O)[CH-]Cc2ccccc2)c1  219.4